**Calculated vibrations (gas phase, harmonic)**

Cc1[nH]nnc1[C@@H](C)[C@]1(O)CCC[C@@H]2CCN(C(F)F)[C@@H]21, C14H22F2N4O:

Harmonic vibrations (cm^-1): 26, 33, 49, 65, 68, 85, 118, 131, 160, 168, 189, 202, 231, 235, 262, 274, 291, 301, 318, 359, 369, 386, 422, 439, 484, 509, 535, 577, 587, 616, 649, 656, 677, 700, 712, 750, 756, 770, 790, 812, 836, 870, 895, 920, 933, 969, 980, 993, 1000, 1006, 1022, 1031, 1044, 1058, 1071, 1083, 1098, 1104, 1109, 1118, 1132, 1148, 1163, 1173, 1184, 1214, 1223, 1241, 1254, 1258, 1287, 1293, 1310, 1320, 1327, 1336, 1343, 1355, 1359, 1364, 1372, 1373, 1379, 1383, 1400, 1408, 1416, 1433, 1442, 1466, 1479, 1482, 1493, 1494, 1501, 1504, 1510, 1512, 1525, 1527, 1643, 3031, 3044, 3045, 3047, 3048, 3061, 3064, 3068, 3072, 3082, 3082, 3109, 3114, 3116, 3119, 3120, 3132, 3138, 3141, 3144, 3658, 3671
Zero-point energy: 230.2 kcal/mol
Entropy at 298.15 K (vibrations below 60 cm^-1 counted as 60): 597.6 J/(mol K)
Rotational constants (GHz): 0.426, 0.308, 0.226

Cc1[nH]nnc1[C@@H](C)[C@]1(O)CCC[C@H]2CCN(C(F)F)[C@@H]21, C14H22F2N4O:

Harmonic vibrations (cm^-1): 24, 46, 59, 68, 82, 98, 121, 143, 149, 182, 197, 224, 239, 252, 258, 277, 288, 301, 308, 334, 364, 385, 388, 412, 446, 484, 508, 524, 549, 576, 586, 603, 631, 682, 697, 721, 740, 756, 793, 828, 880, 884, 898, 911, 935, 982, 986, 995, 998, 1002, 1021, 1024, 1044, 1070, 1071, 1094, 1107, 1109, 1109, 1115, 1134, 1136, 1169, 1184, 1208, 1218, 1226, 1230, 1254, 1258, 1268, 1284, 1309, 1312, 1339, 1345, 1352, 1360, 1366, 1378, 1379, 1388, 1390, 1393, 1404, 1408, 1416, 1423, 1428, 1455, 1480, 1492, 1496, 1499, 1504, 1508, 1515, 1517, 1525, 1531, 1642, 2956, 3018, 3031, 3034, 3037, 3042, 3043, 3047, 3065, 3074, 3076, 3079, 3089, 3108, 3112, 3117, 3123, 3126, 3154, 3170, 3657, 3816
Zero-point energy: 229.7 kcal/mol
Entropy at 298.15 K (vibrations below 60 cm^-1 counted as 60): 595.9 J/(mol K)
Rotational constants (GHz): 0.384, 0.341, 0.269

Cc1[nH]nnc1[P@@](C)C[C@H](C)CS(N)(=O)=O, C8H17N4O2PS:

Harmonic vibrations (cm^-1): 18, 27, 54, 63, 68, 113, 124, 147, 152, 162, 192, 200, 208, 237, 247, 258, 273, 327, 351, 375, 388, 416, 418, 436, 465, 503, 573, 585, 632, 682, 690, 720, 728, 739, 772, 835, 874, 896, 908, 908, 924, 976, 997, 1021, 1056, 1070, 1073, 1081, 1103, 1154, 1156, 1174, 1184, 1208, 1243, 1256, 1278, 1297, 1322, 1362, 1368, 1388, 1398, 1420, 1429, 1450, 1454, 1460, 1469, 1480, 1496, 1505, 1511, 1513, 1592, 1610, 3015, 3030, 3037, 3040, 3049, 3057, 3078, 3108, 3120, 3125, 3127, 3136, 3136, 3142, 3537, 3651, 3659
Zero-point energy: 167.7 kcal/mol
Entropy at 298.15 K (vibrations below 60 cm^-1 counted as 60): 581.3 J/(mol K)
Rotational constants (GHz): 0.629, 0.286, 0.251